# Reaction energies, computed (gas phase, 298.15 K, ±1.7 to 5 kJ/mol)

reaction	type	ΔH (kJ/mol)
CCC(=O)Nc1cccc(N)c1 + toluene (Cc1ccccc1) -> Nc1cccc(NC(=O)CCc2ccccc2)c1 + methane (C)	reverse of the exchange of groups with methane	-18.6
Nc1cccc(N)c1 + O=C(O)CCc1ccccc1 -> Nc1cccc(NC(=O)CCc2ccccc2)c1 + water (O)	reverse of the hydrolysis of the C(=O)-N bond	-15.5
Nc1cccc(NC(=O)CC(Cl)c2ccccc2)c1 + hydrogen chloride (Cl) -> Nc1cccc(NC(=O)CCc2ccccc2)c1 + chlorine (ClCl)	reverse of the chlorination of a saturated carbon	119.0
Nc1cccc(NC(=O)C(Cl)Cc2ccccc2)c1 + hydrogen chloride (Cl) -> Nc1cccc(NC(=O)CCc2ccccc2)c1 + chlorine (ClCl)	reverse of the chlorination of a saturated carbon	119.2
Nc1ccc(Cl)c(NC(=O)CCc2ccccc2)c1 + hydrogen chloride (Cl) -> Nc1cccc(NC(=O)CCc2ccccc2)c1 + chlorine (ClCl)	reverse of the chlorination of the aromatic ring	126.4
Nc1cc(NC(=O)CCc2ccccc2)cc([N+](=O)[O-])c1 + water (O) -> Nc1cccc(NC(=O)CCc2ccccc2)c1 + nitric acid (O[N+](=O)[O-])	reverse of the nitration of the aromatic ring with nitric acid	133.6
Nc1cccc(NC(=O)CCc2ccccc2Cl)c1 + hydrogen chloride (Cl) -> Nc1cccc(NC(=O)CCc2ccccc2)c1 + chlorine (ClCl)	reverse of the chlorination of the aromatic ring	126.5
Nc1cccc(NC(=O)CCc2ccc([N+](=O)[O-])cc2)c1 + water (O) -> Nc1cccc(NC(=O)CCc2ccccc2)c1 + nitric acid (O[N+](=O)[O-])	reverse of the nitration of the aromatic ring with nitric acid	128.9
CC(C)(C)C(C=O)CCCc1ccccc1 -> CC(C)(C)C(C=O)C=CCc1ccccc1 + hydrogen ([H][H])	reverse of the hydrogenation of the C=C bond	117.1
CC(C)(C)C(C=CCc1ccccc1)C(O)O -> CC(C)(C)C(C=O)C=CCc1ccccc1 + water (O)	reverse of the hydration of the carbonyl group	32.8
CC(C)(C)CC=CCc1ccccc1 + acetaldehyde (CC=O) -> CC(C)(C)C(C=O)C=CCc1ccccc1 + methane (C)	reverse of the exchange of groups with methane	-6.3
CC(C)(C)C(C=O)CC(Br)Cc1ccccc1 -> CC(C)(C)C(C=O)C=CCc1ccccc1 + hydrogen bromide (Br)	reverse of the addition of hydrogen bromide to the C=C bond	75.2
CC(C)(C)C(C=O)C=CCc1ccccc1Cl + hydrogen chloride (Cl) -> CC(C)(C)C(C=O)C=CCc1ccccc1 + chlorine (ClCl)	reverse of the chlorination of the aromatic ring	124.9
CC(C)(C)C(C=O)C=CCc1ccc([N+](=O)[O-])cc1 + water (O) -> CC(C)(C)C(C=O)C=CCc1ccccc1 + nitric acid (O[N+](=O)[O-])	reverse of the nitration of the aromatic ring with nitric acid	129.6
CC(C)(C)C(C=O)C=CCc1ccccc1[N+](=O)[O-] + water (O) -> CC(C)(C)C(C=O)C=CCc1ccccc1 + nitric acid (O[N+](=O)[O-])	reverse of the nitration of the aromatic ring with nitric acid	123.9
CC(C)(C)C(C=CCc1ccccc1)C=NO + water (O) -> CC(C)(C)C(C=O)C=CCc1ccccc1 + hydroxylamine (NO)	reverse of the oxime formation	57.6
ethane (CC) + OC=S -> CC(O)=S + methane (C)	reverse of the exchange of groups with methane	-39.0
OC(=S)CCl + hydrogen chloride (Cl) -> CC(O)=S + chlorine (ClCl)	reverse of the chlorination of a saturated carbon	96.5
acetic acid (CC(=O)O) + O=C(O)C1CCCC1O -> CC(=O)OC1CCCC1C(=O)O + water (O)	reverse of the hydrolysis of the C(=O)-O bond	-15.5
COC(=O)C1CCCC1OC(C)=O + water (O) -> CC(=O)OC1CCCC1C(=O)O + methanol (CO)	reverse of the esterification with methanol	17.3
CC(=O)OC1CCCC1C + formic acid (O=CO) -> CC(=O)OC1CCCC1C(=O)O + methane (C)	reverse of the exchange of groups with methane	-43.4
O=C(CCl)OC1CCCC1C(=O)O + hydrogen chloride (Cl) -> CC(=O)OC1CCCC1C(=O)O + chlorine (ClCl)	reverse of the chlorination of a saturated carbon	92.4
acetoxycyclopentane (CC(=O)OC1CCCC1) + carbon dioxide (O=C=O) -> CC(=O)OC1CCCC1C(=O)O	reverse of the loss of carbon dioxide	16.2
CC(=O)OC1CC(Cl)CC1C(=O)O + hydrogen chloride (Cl) -> CC(=O)OC1CCCC1C(=O)O + chlorine (ClCl)	reverse of the chlorination of a saturated carbon	120.7
C#Cc1ccc2c(Cl)cc(O)nc2c1 + hydrogen chloride (Cl) -> C#Cc1ccc2ccc(O)nc2c1 + chlorine (ClCl)	reverse of the chlorination of the aromatic ring	120.6
C=Cc1ccc2ccc(O)nc2c1 -> C#Cc1ccc2ccc(O)nc2c1 + hydrogen ([H][H])	reverse of the hydrogenation of the C#C bond to C=C	173.5
C#Cc1ccc2ccc(O)nc2c1Cl + hydrogen chloride (Cl) -> C#Cc1ccc2ccc(O)nc2c1 + chlorine (ClCl)	reverse of the chlorination of the aromatic ring	111.6
C#Cc1ccc2cc([N+](=O)[O-])c(O)nc2c1 + water (O) -> C#Cc1ccc2ccc(O)nc2c1 + nitric acid (O[N+](=O)[O-])	reverse of the nitration of the aromatic ring with nitric acid	107.1
C#Cc1cc2nc(O)ccc2cc1[N+](=O)[O-] + water (O) -> C#Cc1ccc2ccc(O)nc2c1 + nitric acid (O[N+](=O)[O-])	reverse of the nitration of the aromatic ring with nitric acid	105.0
acetylene (C#C) + Cc1ccc2ccc(O)nc2c1 -> C#Cc1ccc2ccc(O)nc2c1 + methane (C)	reverse of the exchange of groups with methane	-31.0
FC(F)(F)C1CCN(CCBr)C1 -> C=CN1CCC(C(F)(F)F)C1 + hydrogen bromide (Br)	reverse of the addition of hydrogen bromide to the C=C bond	48.8
FC(F)(F)C1CCN(C2CC=CCC2)C1 -> C=CN1CCC(C(F)(F)F)C1 + 1,3-butadiene (C=CC=C)	reverse of the Diels-Alder reaction with 1,3-butadiene	148.6
FC(F)(F)C1CCN(C(Br)CBr)C1 -> C=CN1CCC(C(F)(F)F)C1 + bromine (BrBr)	reverse of the addition of bromine to the C=C bond	127.1
C=CN1CCC(C(F)(F)F)C1Cl + hydrogen chloride (Cl) -> C=CN1CCC(C(F)(F)F)C1 + chlorine (ClCl)	reverse of the chlorination of a saturated carbon	142.2
OCCN1CCC(C(F)(F)F)C1 -> C=CN1CCC(C(F)(F)F)C1 + water (O)	reverse of the addition of water to the C=C bond	23.5
C=CN1CC(Cl)C(C(F)(F)F)C1 + hydrogen chloride (Cl) -> C=CN1CCC(C(F)(F)F)C1 + chlorine (ClCl)	reverse of the chlorination of a saturated carbon	117.2
C=CN1CCC(C)C1 + fluoroform (FC(F)F) -> C=CN1CCC(C(F)(F)F)C1 + methane (C)	reverse of the exchange of groups with methane	-37.1
CC(Br)N1CCC(C(F)(F)F)C1 -> C=CN1CCC(C(F)(F)F)C1 + hydrogen bromide (Br)	reverse of the addition of hydrogen bromide to the C=C bond	86.6
CCOc1nc(CN)cs1 + CNS(=O)(=O)c1ccccn1 -> NCc1csc(OCCNS(=O)(=O)c2ccccn2)n1 + methane (C)	reverse of the exchange of groups with methane	-24.9
NC(Cl)c1csc(OCCNS(=O)(=O)c2ccccn2)n1 + hydrogen chloride (Cl) -> NCc1csc(OCCNS(=O)(=O)c2ccccn2)n1 + chlorine (ClCl)	reverse of the chlorination of a saturated carbon	134.2
NCc1csc(OCCNS(=O)(=O)c2ccc([N+](=O)[O-])cn2)n1 + water (O) -> NCc1csc(OCCNS(=O)(=O)c2ccccn2)n1 + nitric acid (O[N+](=O)[O-])	reverse of the nitration of the aromatic ring with nitric acid	115.0
NCc1csc(OCCNS(=O)(=O)c2cc(Cl)ccn2)n1 + hydrogen chloride (Cl) -> NCc1csc(OCCNS(=O)(=O)c2ccccn2)n1 + chlorine (ClCl)	reverse of the chlorination of the aromatic ring	115.1
NCc1csc(OCCNS(=O)(=O)c2cc([N+](=O)[O-])ccn2)n1 + water (O) -> NCc1csc(OCCNS(=O)(=O)c2ccccn2)n1 + nitric acid (O[N+](=O)[O-])	reverse of the nitration of the aromatic ring with nitric acid	116.2
NCc1csc(OCC(Cl)NS(=O)(=O)c2ccccn2)n1 + hydrogen chloride (Cl) -> NCc1csc(OCCNS(=O)(=O)c2ccccn2)n1 + chlorine (ClCl)	reverse of the chlorination of a saturated carbon	119.4
NCc1csc(OCCNS(=O)(=O)c2cccc(Cl)n2)n1 + hydrogen chloride (Cl) -> NCc1csc(OCCNS(=O)(=O)c2ccccn2)n1 + chlorine (ClCl)	reverse of the chlorination of the aromatic ring	127.8
CCNS(=O)(=O)c1ccccn1 + COc1nc(CN)cs1 -> NCc1csc(OCCNS(=O)(=O)c2ccccn2)n1 + methane (C)	reverse of the exchange of groups with methane	-29.0
CCOc1c(Cl)ccc2c1CC(N(C)C)C(NO)C2 + hydrogen chloride (Cl) -> CCOc1cccc2c1CC(N(C)C)C(NO)C2 + chlorine (ClCl)	reverse of the chlorination of the aromatic ring	114.9
CCOc1cc([N+](=O)[O-])cc2c1CC(N(C)C)C(NO)C2 + water (O) -> CCOc1cccc2c1CC(N(C)C)C(NO)C2 + nitric acid (O[N+](=O)[O-])	reverse of the nitration of the aromatic ring with nitric acid	145.4
CCOc1c([N+](=O)[O-])ccc2c1CC(N(C)C)C(NO)C2 + water (O) -> CCOc1cccc2c1CC(N(C)C)C(NO)C2 + nitric acid (O[N+](=O)[O-])	reverse of the nitration of the aromatic ring with nitric acid	108.3
CCOc1cc(Cl)cc2c1CC(N(C)C)C(NO)C2 + hydrogen chloride (Cl) -> CCOc1cccc2c1CC(N(C)C)C(NO)C2 + chlorine (ClCl)	reverse of the chlorination of the aromatic ring	131.2
ethane (CC) + COc1cccc2c1CC(N(C)C)C(NO)C2 -> CCOc1cccc2c1CC(N(C)C)C(NO)C2 + methane (C)	reverse of the exchange of groups with methane	-15.7
CN(C)C1Cc2c(cccc2OCCCl)CC1NO + hydrogen chloride (Cl) -> CCOc1cccc2c1CC(N(C)C)C(NO)C2 + chlorine (ClCl)	reverse of the chlorination of a saturated carbon	111.8
CCOc1cccc2c1CC(N(C)C)C(Cl)(NO)C2 + hydrogen chloride (Cl) -> CCOc1cccc2c1CC(N(C)C)C(NO)C2 + chlorine (ClCl)	reverse of the chlorination of a saturated carbon	143.5
ClCCC1CC1c1ccc(Cl)cc1 -> ClC=CC1CC1c1ccc(Cl)cc1 + hydrogen ([H][H])	reverse of the hydrogenation of the C=C bond	118.7
Clc1ccc(C2CC2CC(Cl)Cl)cc1 -> ClC=CC1CC1c1ccc(Cl)cc1 + hydrogen chloride (Cl)	reverse of the addition of hydrogen chloride to the C=C bond	50.4
OC(Cl)CC1CC1c1ccc(Cl)cc1 -> ClC=CC1CC1c1ccc(Cl)cc1 + water (O)	reverse of the addition of water to the C=C bond	54.4
Clc1ccc(C2CC2CC(Cl)Br)cc1 -> ClC=CC1CC1c1ccc(Cl)cc1 + hydrogen bromide (Br)	reverse of the addition of hydrogen bromide to the C=C bond	56.4
ClCC(Br)C1CC1c1ccc(Cl)cc1 -> ClC=CC1CC1c1ccc(Cl)cc1 + hydrogen bromide (Br)	reverse of the addition of hydrogen bromide to the C=C bond	69.9
ClC=CCCCc1ccc(Cl)cc1 -> ClC=CC1CC1c1ccc(Cl)cc1 + hydrogen ([H][H])	reverse of the opening of the three-membered ring with hydrogen	140.4
Clc1ccc(C2CC2C(Br)C(Cl)Br)cc1 -> ClC=CC1CC1c1ccc(Cl)cc1 + bromine (BrBr)	reverse of the addition of bromine to the C=C bond	99.6
ClC=CC1CC1c1ccc(Cl)c(Cl)c1 + hydrogen chloride (Cl) -> ClC=CC1CC1c1ccc(Cl)cc1 + chlorine (ClCl)	reverse of the chlorination of the aromatic ring	111.5
Cc1ncc(C2CC2)nc1[N+](=O)[O-] + water (O) -> Cc1cnc(C2CC2)cn1 + nitric acid (O[N+](=O)[O-])	reverse of the nitration of the aromatic ring with nitric acid	111.4
ClCc1cnc(C2CC2)cn1 + hydrogen chloride (Cl) -> Cc1cnc(C2CC2)cn1 + chlorine (ClCl)	reverse of the chlorination of a saturated carbon	100.3
Cc1ncc(C2CC2)nc1Cl + hydrogen chloride (Cl) -> Cc1cnc(C2CC2)cn1 + chlorine (ClCl)	reverse of the chlorination of the aromatic ring	130.0
Cc1cnc(C2CC2)c(Cl)n1 + hydrogen chloride (Cl) -> Cc1cnc(C2CC2)cn1 + chlorine (ClCl)	reverse of the chlorination of the aromatic ring	126.0
Cc1cnc(C2CC2Cl)cn1 + hydrogen chloride (Cl) -> Cc1cnc(C2CC2)cn1 + chlorine (ClCl)	reverse of the chlorination of a saturated carbon	117.6
Cc1cnc(C2CC2)c([N+](=O)[O-])n1 + water (O) -> Cc1cnc(C2CC2)cn1 + nitric acid (O[N+](=O)[O-])	reverse of the nitration of the aromatic ring with nitric acid	107.5
CCCc1cnc(C)cn1 -> Cc1cnc(C2CC2)cn1 + hydrogen ([H][H])	reverse of the opening of the three-membered ring with hydrogen	143.5
CC(C)(C)CC(CCl)CCl + hydrogen chloride (Cl) -> CC(CCl)CC(C)(C)C + chlorine (ClCl)	reverse of the chlorination of a saturated carbon	122.2
CC(C)CC(C)(C)C + chloromethane (CCl) -> CC(CCl)CC(C)(C)C + methane (C)	reverse of the exchange of groups with methane	-22.3
C=C(C)CC(C)(C)C + hydrogen chloride (Cl) -> CC(CCl)CC(C)(C)C	reverse of the loss of hydrogen chloride	-50.3
CC(CCl)C(Cl)C(C)(C)C + hydrogen chloride (Cl) -> CC(CCl)CC(C)(C)C + chlorine (ClCl)	reverse of the chlorination of a saturated carbon	125.4
CC(CO)CC(C)(C)C + hydrogen chloride (Cl) -> CC(CCl)CC(C)(C)C + water (O)	reverse of the exchange of chlorine for hydroxyl	-28.0
C=CC(Cl)C(CC)OC(C)=O + hydrogen chloride (Cl) -> C=CCC(CC)OC(C)=O + chlorine (ClCl)	reverse of the chlorination of a saturated carbon	122.0
CCC(CC(Br)CBr)OC(C)=O -> C=CCC(CC)OC(C)=O + bromine (BrBr)	reverse of the addition of bromine to the C=C bond	122.6
CCC(CCCCl)OC(C)=O -> C=CCC(CC)OC(C)=O + hydrogen chloride (Cl)	reverse of the addition of hydrogen chloride to the C=C bond	61.6
C=CCCOC(C)=O + propane (CCC) -> C=CCC(CC)OC(C)=O + methane (C)	reverse of the exchange of groups with methane	-29.1
C=CCC(Cl)(CC)OC(C)=O + hydrogen chloride (Cl) -> C=CCC(CC)OC(C)=O + chlorine (ClCl)	reverse of the chlorination of a saturated carbon	117.3
CCC(CC(C)Br)OC(C)=O -> C=CCC(CC)OC(C)=O + hydrogen bromide (Br)	reverse of the addition of hydrogen bromide to the C=C bond	80.5
CCC(CC(C)Cl)OC(C)=O -> C=CCC(CC)OC(C)=O + hydrogen chloride (Cl)	reverse of the addition of hydrogen chloride to the C=C bond	70.6
CCC(CCCBr)OC(C)=O -> C=CCC(CC)OC(C)=O + hydrogen bromide (Br)	reverse of the addition of hydrogen bromide to the C=C bond	70.7